# Conformers (calculated, gas phase, atoms numbered as in the SMILES, hydrogens last, ±0.1 kcal/mol)

## CP(C)COC(=S)Cc1ccc(Cl)cc1

conformer	shape	energy above the lowest (kcal/mol)
1	C1-P2-C4-O5 -50°; P2-C4-O5-C6 106°; C4-O5-C6-S7 4°; O5-C6-C8-C9 75°; C6-C8-C9-C10 80°	0.00
2	C1-P2-C4-O5 -53°; P2-C4-O5-C6 159°; C4-O5-C6-S7 4°; O5-C6-C8-C9 60°; C6-C8-C9-C10 -105°	0.80
3	C1-P2-C4-O5 48°; P2-C4-O5-C6 166°; C4-O5-C6-S7 2°; O5-C6-C8-C9 61°; C6-C8-C9-C10 79°	0.89
4	C1-P2-C4-O5 -53°; P2-C4-O5-C6 171°; C4-O5-C6-S7 2°; O5-C6-C8-C9 67°; C6-C8-C9-C10 77°	0.91

## CP(C)COC(=S)Cc1ccco1

conformer	shape	energy above the lowest (kcal/mol)
1	C1-P2-C4-O5 -51°; P2-C4-O5-C6 106°; C4-O5-C6-S7 6°; O5-C6-C8-C9 77°; C6-C8-C9-C10 93°	0.00
2	C1-P2-C4-O5 -51°; P2-C4-O5-C6 -173°; C4-O5-C6-S7 -3°; O5-C6-C8-C9 -36°; C6-C8-C9-C10 114°	0.50
3	C1-P2-C4-O5 -50°; P2-C4-O5-C6 170°; C4-O5-C6-S7 4°; O5-C6-C8-C9 40°; C6-C8-C9-C10 -116°	0.50
4	C1-P2-C4-O5 -50°; P2-C4-O5-C6 -168°; C4-O5-C6-S7 -3°; O5-C6-C8-C9 -43°; C6-C8-C9-C10 -87°	0.56
5	C1-P2-C4-O5 -51°; P2-C4-O5-C6 173°; C4-O5-C6-S7 3°; O5-C6-C8-C9 66°; C6-C8-C9-C10 94°	0.72

## CS(=O)(=O)CC(=S)OCBr

conformer	shape	energy above the lowest (kcal/mol)
1	C1-S2-C5-C6 -75°; S2-C5-C6-S7 89°; C5-C6-O8-C9 176°; C6-O8-C9-Br10 84°	0.00
2	C1-S2-C5-C6 -54°; S2-C5-C6-S7 104°; C5-C6-O8-C9 173°; C6-O8-C9-Br10 -79°	0.65
3	C1-S2-C5-C6 83°; S2-C5-C6-S7 114°; C5-C6-O8-C9 -180°; C6-O8-C9-Br10 85°	1.26
4	C1-S2-C5-C6 -77°; S2-C5-C6-S7 88°; C5-C6-O8-C9 175°; C6-O8-C9-Br10 178°	1.68
5	C1-S2-C5-C6 80°; S2-C5-C6-S7 111°; C5-C6-O8-C9 176°; C6-O8-C9-Br10 -177°	1.89

## CS(=O)(=O)CC(=S)OCC1CC1

conformer	shape	energy above the lowest (kcal/mol)
1	C1-S2-C5-C6 -77°; S2-C5-C6-S7 90°; C5-C6-O8-C9 173°; C6-O8-C9-C10 -173°; O8-C9-C10-C11 78°	0.00
2	C1-S2-C5-C6 -76°; S2-C5-C6-S7 90°; C5-C6-O8-C9 175°; C6-O8-C9-C10 -177°; O8-C9-C10-C11 -150°	0.17
3	C1-S2-C5-C6 76°; S2-C5-C6-S7 -89°; C5-C6-O8-C9 -173°; C6-O8-C9-C10 79°; O8-C9-C10-C11 68°	0.45
4	C1-S2-C5-C6 -72°; S2-C5-C6-S7 95°; C5-C6-O8-C9 174°; C6-O8-C9-C10 -167°; O8-C9-C10-C11 38°	0.75
5	C1-S2-C5-C6 81°; S2-C5-C6-S7 116°; C5-C6-O8-C9 175°; C6-O8-C9-C10 -173°; O8-C9-C10-C11 78°	0.85